# Conformers, calculated (isolated molecules, atoms numbered as in the SMILES, hydrogens last, from a machine-learned potential, ±0.1 kcal/mol)

## CC(=O)n1nnc(CS[C@H]2CCCCNCN2)n1

conformer,shape,relative energy (kcal/mol)
1,C1-C2-N4-N5 4°; N6-C7-C8-S9 89°; C7-C8-S9-C10 89°; C8-S9-C10-C11 172°; hydrogen bond N17-H···N18 2.28 Å,0.00
2,C1-C2-N4-N5 -1°; N6-C7-C8-S9 -95°; C7-C8-S9-C10 -74°; C8-S9-C10-C11 175°,0.71
3,C1-C2-N4-N5 -179°; N6-C7-C8-S9 89°; C7-C8-S9-C10 -59°; C8-S9-C10-C11 -178°,2.13
4,C1-C2-N4-N5 0°; N6-C7-C8-S9 -85°; C7-C8-S9-C10 -150°; C8-S9-C10-C11 -64°,4.80
5,C1-C2-N4-N5 1°; N6-C7-C8-S9 -78°; C7-C8-S9-C10 65°; C8-S9-C10-C11 60°,4.98

## CC(=O)n1nnc(NN/C(S)=N/c2nncs2)n1

conformer,shape,relative energy (kcal/mol)
1,C1-C2-N4-N5 0°; N6-C7-N8-N9 154°; C7-N8-N9-C10 -59°; N8-N9-C10-S11 166°; N9-C10-S11-H24 172°,0.00
2,C1-C2-N4-N5 0°; N6-C7-N8-N9 -32°; C7-N8-N9-C10 -57°; N8-N9-C10-S11 167°; N9-C10-S11-H24 177°,0.31
3,C1-C2-N4-N5 -177°; N6-C7-N8-N9 155°; C7-N8-N9-C10 -56°; N8-N9-C10-S11 164°; N9-C10-S11-H24 175°,0.52
4,C1-C2-N4-N5 180°; N6-C7-N8-N9 -32°; C7-N8-N9-C10 -56°; N8-N9-C10-S11 165°; N9-C10-S11-H24 172°,1.15

## CC(=O)n1nnc(O[C@H](/C=C\c2cc[nH]c2)C(=O)O)n1

conformer,shape,relative energy (kcal/mol)
1,C1-C2-N4-N5 180°; N6-C7-O8-C9 0°; C7-O8-C9-C10 -174°; O8-C9-C10-C11 137°; C10-C11-C12-C13 -148°,0.00
2,C1-C2-N4-N5 -179°; N6-C7-O8-C9 -179°; C7-O8-C9-C10 -176°; O8-C9-C10-C11 138°; C10-C11-C12-C13 -149°,0.03
3,C1-C2-N4-N5 -179°; N6-C7-O8-C9 4°; C7-O8-C9-C10 -173°; O8-C9-C10-C11 132°; C10-C11-C12-C13 -148°,0.11
4,C1-C2-N4-N5 0°; N6-C7-O8-C9 180°; C7-O8-C9-C10 -173°; O8-C9-C10-C11 136°; C10-C11-C12-C13 27°,0.32
5,C1-C2-N4-N5 -2°; N6-C7-O8-C9 8°; C7-O8-C9-C10 -172°; O8-C9-C10-C11 91°; C10-C11-C12-C13 149°,1.27

## CC(=O)n1nnc(S(=O)(=O)[C@H]2C[C@H](N)CN2)n1

conformer,shape,relative energy (kcal/mol)
1,C1-C2-N4-N5 -179°; N6-C7-S8-O9 -161°; C7-S8-C11-C12 -174°; C12-C13-N14-H25 61°,0.00
2,C1-C2-N4-N5 1°; N6-C7-S8-O9 -161°; C7-S8-C11-C12 -173°; C12-C13-N14-H25 -179°,0.43
3,C1-C2-N4-N5 2°; N6-C7-S8-O9 22°; C7-S8-C11-C12 -175°; C12-C13-N14-H25 62°,0.69
4,C1-C2-N4-N5 -179°; N6-C7-S8-O9 -57°; C7-S8-C11-C12 179°; C12-C13-N14-H25 176°,1.83
5,C1-C2-N4-N5 179°; N6-C7-S8-O9 -100°; C7-S8-C11-C12 72°; C12-C13-N14-H25 177°,2.74

## CC(=O)n1nnc(S(=O)(=O)[C@H]2C[C@@H](N)CN2)n1

conformer,shape,relative energy (kcal/mol)
1,C1-C2-N4-N5 180°; N6-C7-S8-O9 170°; C7-S8-C11-C12 73°; C12-C13-N14-H25 66°,0.00
2,C1-C2-N4-N5 -180°; N6-C7-S8-O9 61°; C7-S8-C11-C12 -172°; C12-C13-N14-H25 55°,0.05
3,C1-C2-N4-N5 1°; N6-C7-S8-O9 174°; C7-S8-C11-C12 76°; C12-C13-N14-H25 -66°,0.05
4,C1-C2-N4-N5 -1°; N6-C7-S8-O9 81°; C7-S8-C11-C12 78°; C12-C13-N14-H25 53°,0.37
5,C1-C2-N4-N5 -1°; N6-C7-S8-O9 -65°; C7-S8-C11-C12 80°; C12-C13-N14-H25 -67°,0.39

## CC(=O)n1nnc2c(N(C)CC(C)(C)C)cccc21

conformer,shape,relative energy (kcal/mol)
1,C1-C2-N4-N5 0°; C7-C8-N9-C10 171°; C8-N9-C11-C12 -94°; N9-C11-C12-C13 60°,0.00
2,C1-C2-N4-N5 1°; C7-C8-N9-C10 -10°; C8-N9-C11-C12 -103°; N9-C11-C12-C13 60°,1.39
3,C1-C2-N4-N5 0°; C7-C8-N9-C10 -9°; C8-N9-C11-C12 -106°; N9-C11-C12-C13 63°,1.39